# Bonds broken and formed, calculated (isolated molecules, 298.15 K, bond dissociation enthalpies in kJ/mol, from a machine-learned potential, ±2 kJ/mol)

CCc1cocc1C(C)(C)C + hydrogen bromide, Br → CC(C)(C)Br + CCc1ccoc1
Broken: C-C in CCc1cocc1C(C)(C)C 440.4, Br-H in hydrogen bromide, Br 364.7
Formed: C-Br in CC(C)(C)Br 297.3, C-H in CCc1ccoc1 500.1
ΔH = 805.1 - 797.4 = 7.7 kJ/mol